## Electron affinities of radicals (calculated, gas phase, 298.15 K, ±0.6 kcal/mol)

radical: anion | electron affinity (kcal/mol)
[CH2]C(=O)c1nc(Cc2ccccc2)co1: [CH2-]C(=O)c1nc(Cc2ccccc2)co1 | 51.1